Dissociation curves of acetic acid (CC(=O)O) and 2-hydroxypyridine (Oc1ccccn1), H···N (calculated, gas phase, molecules kept rigid in the shapes that they have in contact, zero with the same shapes far apart, machine-learned potential, ±0.4 kJ/mol)

| distance (Å) | interaction energy (kJ/mol) |
| --- | --- |
| 1.29 | -11.9 |
| 1.49 | -71.0 |
| 1.69 | -83.1 |
| 1.89 | -77.0 |
| 2.09 | -65.2 |
| 2.39 | -47.1 |
| 2.69 | -32.9 |
| 3.19 | -17.9 |
| 3.69 | -10.0 |
| 4.69 | -3.6 |
| 5.69 | -1.4 |
| 7.69 | -0.4 |